Bond lengths and angles (calculated, isolated molecules, atoms numbered as in the SMILES, hydrogens last)

**C[C@@H](F)C(N)=O**

bond	length (Å)
C1-C2	1.508
C2-F3	1.397
C2-C4	1.520
C4-N5	1.349
C4=O6	1.216
C1-H7	1.087
C1-H8	1.087
C1-H9	1.088
C2-H10	1.089
N5-H11	1.002
N5-H12	1.003

angle	value (degrees)
C1-C2-F3	109.3
C1-C2-C4	111.4
F3-C2-C4	110.1
C2-C4-N5	115.5
C2-C4-O6	119.9
N5-C4-O6	124.6

**C[C@@H](F)[C@@H]1CO1**

bond	length (Å)
C1-C2	1.506
C2-F3	1.395
C2-C4	1.499
C4-C5	1.458
C5-O6	1.433
O6-C4	1.426
C1-H7	1.087
C1-H8	1.089
C1-H9	1.089
C2-H10	1.091
C4-H11	1.085
C5-H12	1.081
C5-H13	1.082

angle	value (degrees)
C1-C2-F3	108.9
C1-C2-C4	112.7
F3-C2-C4	107.6
C2-C4-C5	120.7
C2-C4-O6	114.1
C5-C4-O6	59.6
C4-C5-O6	59.1
C5-O6-C4	61.3

**C[C@@H](F)CC1CC1**

bond	length (Å)
C1-C2	1.508
C2-F3	1.400
C2-C4	1.513
C4-C5	1.504
C5-C6	1.502
C6-C7	1.506
C7-C5	1.499
C1-H8	1.088
C1-H9	1.089
C1-H10	1.089
C2-H11	1.092
C4-H12	1.093
C4-H13	1.094
C5-H14	1.081
C6-H15	1.079
C6-H16	1.081
C7-H17	1.079
C7-H18	1.080

angle	value (degrees)
C1-C2-F3	108.1
C1-C2-C4	113.7
F3-C2-C4	108.0
C2-C4-C5	112.8
C4-C5-C6	119.0
C4-C5-C7	119.5
C6-C5-C7	60.2
C5-C6-C7	59.8
C6-C7-C5	60.0

**C[C@@H](F)CCc1ccccc1**

bond	length (Å)
C1-C2	1.508
C2-F3	1.402
C2-C4	1.512
C4-C5	1.531
C5-C6	1.505
C6:C7	1.394
C7:C8	1.391
C8:C9	1.390
C9:C10	1.391
C10:C11	1.390
C11:C6	1.396
C1-H12	1.088
C1-H13	1.089
C1-H14	1.089
C2-H15	1.091
C4-H16	1.092
C4-H17	1.093
C5-H18	1.091
C5-H19	1.090
C7-H20	1.082
C8-H21	1.081
C9-H22	1.081
C10-H23	1.081
C11-H24	1.083

angle	value (degrees)
C1-C2-F3	108.2
C1-C2-C4	113.3
F3-C2-C4	108.1
C2-C4-C5	113.4
C4-C5-C6	112.5
C5-C6-C7	121.0
C5-C6-C11	120.5
C7-C6-C11	118.5
C6-C7-C8	120.8
C7-C8-C9	120.1
C8-C9-C10	119.6
C9-C10-C11	120.1
C10-C11-C6	120.9

**C[C@@H](F)Cc1ccc(F)cc1**

bond	length (Å)
C1-C2	1.507
C2-F3	1.397
C2-C4	1.520
C4-C5	1.504
C5:C6	1.396
C6:C7	1.389
C7:C8	1.383
C8-F9	1.343
C8:C10	1.382
C10:C11	1.391
C11:C5	1.394
C1-H12	1.090
C1-H13	1.089
C1-H14	1.088
C2-H15	1.092
C4-H16	1.090
C4-H17	1.091
C6-H18	1.082
C7-H19	1.080
C10-H20	1.080
C11-H21	1.082

angle	value (degrees)
C1-C2-F3	108.2
C1-C2-C4	114.2
F3-C2-C4	107.5
C2-C4-C5	112.1
C4-C5-C6	120.3
C4-C5-C11	121.3
C6-C5-C11	118.4
C5-C6-C7	121.3
C6-C7-C8	118.4
C7-C8-F9	118.9
C7-C8-C10	122.2
F9-C8-C10	118.9
C8-C10-C11	118.4
C10-C11-C5	121.3

**C[C@@H](F)Cc1ccccc1**

bond	length (Å)
C1-C2	1.507
C2-F3	1.398
C2-C4	1.521
C4-C5	1.504
C5:C6	1.396
C6:C7	1.390
C7:C8	1.391
C8:C9	1.390
C9:C10	1.391
C10:C5	1.394
C1-H11	1.089
C1-H12	1.088
C1-H13	1.089
C2-H14	1.092
C4-H15	1.091
C4-H16	1.090
C6-H17	1.083
C7-H18	1.081
C8-H19	1.080
C9-H20	1.081
C10-H21	1.082

angle	value (degrees)
C1-C2-F3	108.2
C1-C2-C4	114.1
F3-C2-C4	107.5
C2-C4-C5	112.0
C4-C5-C6	120.3
C4-C5-C10	121.1
C6-C5-C10	118.6
C5-C6-C7	120.8
C6-C7-C8	120.1
C7-C8-C9	119.6
C8-C9-C10	120.1
C9-C10-C5	120.8